## Reaction enthalpies from bond strengths, calculated (isolated molecules, 298.15 K, bond dissociation enthalpies in kcal/mol, ±0.5 kcal/mol)

CC(Br)CC(C)(C)C + hydrogen sulfide (S) → methanethiol (CS) + CC(C)(C)CCBr; broken C-C in CC(Br)CC(C)(C)C 86.9, S-H in hydrogen sulfide (S) 90.9; formed C-S in methanethiol (CS) 74.4, C-H in CC(C)(C)CCBr 97.9; ΔH 177.8 - 172.3 = 5.5 kcal/mol

CC(Br)CN(C)C + ammonia (N) → CN(C)CC(Br)CN + hydrogen ([H][H]); broken C-H in CC(Br)CN(C)C 100.0, N-H in ammonia (N) 107.2; formed C-N in CN(C)CC(Br)CN 85.2, H-H in hydrogen ([H][H]) 104.1; ΔH 207.2 - 189.3 = 17.9 kcal/mol

CC(Br)C[N+](=O)[O-] + ammonia (N) → NC(Br)C[N+](=O)[O-] + methane (C); broken C-C in CC(Br)C[N+](=O)[O-] 90.2, N-H in ammonia (N) 107.2; formed C-N in NC(Br)C[N+](=O)[O-] 90.3, C-H in methane (C) 104.7; ΔH 197.4 - 195.0 = 2.4 kcal/mol

CC(C#N)CC(C)(C)C + chlorine (ClCl) → CC(C#N)C(Cl)C(C)(C)C + hydrogen chloride (Cl); broken C-H in CC(C#N)CC(C)(C)C 99.6, Cl-Cl in chlorine (ClCl) 57.8; formed C-Cl in CC(C#N)C(Cl)C(C)(C)C 82.9, H-Cl in hydrogen chloride (Cl) 103.0; ΔH 157.4 - 185.9 = -28.5 kcal/mol